**Reaction enthalpies from bond strengths (calculated, gas phase, 298.15 K, bond dissociation enthalpies in kcal/mol, ±0.5 kcal/mol)**

OCC1CCCC(Br)N1 + [H][H] → BrC1CCCCN1 + CO: ΔH -2.5 kcal/mol
  broken: C-C in OCC1CCCC(Br)N1 83.0, H-H in [H][H] 104.1
  formed: C-H in BrC1CCCCN1 93.6, C-H in CO 96.0

NN1C=CCC1 + Br → NBr + C1=CNCC1: ΔH 3.1 kcal/mol
  broken: N-N in NN1C=CCC1 48.0, Br-H in Br 87.2
  formed: N-Br in NBr 52.1, N-H in C1=CNCC1 80.0

C=CCS(=O)(=O)NCCl + N → C=CCS(=O)(=O)NCN + Cl: ΔH -0.8 kcal/mol
  broken: C-Cl in C=CCS(=O)(=O)NCCl 79.9, N-H in N 107.2
  formed: C-N in C=CCS(=O)(=O)NCN 84.9, Cl-H in Cl 103.0

OCCc1csnn1 + ClCl → Cl + OCC(Cl)c1csnn1: ΔH -28.3 kcal/mol
  broken: H-C in OCCc1csnn1 91.4, Cl-Cl in ClCl 57.8
  formed: H-Cl in Cl 103.0, C-Cl in OCC(Cl)c1csnn1 74.5